**Effects of one substituent (computed, isolated molecules, 298.15 K, ±3 kJ/mol)**

**Bond dissociation enthalpy**

substituent	molecule	product	bond dissociation enthalpy (kJ/mol)
acetamido	CC(=O)NCCCCCNC(C)=O	CC(=O)NC[CH]CCCNC(C)=O + [H]	404.2
dimethylamino	CC(=O)NCCCCCN(C)C	CC(=O)NC[CH]CCCN(C)C + [H]	407.4
carboxy	CC(=O)NCCCCCC(=O)O	CC(=O)NC[CH]CCCC(=O)O + [H]	409.3
fluoro	CC(=O)NCCCCCF	CC(=O)NC[CH]CCCF + [H]	412.2
cyclopropyl	CC(=O)NCCCCCC1CC1	CC(=O)NC[CH]CCCC1CC1 + [H]	413.1
acetyl	CC(=O)CCCCCNC(C)=O	CC(=O)CCC[CH]CNC(C)=O + [H]	414.0
tert-butyl	CC(=O)NCCCCCC(C)(C)C	CC(=O)NC[CH]CCCC(C)(C)C + [H]	414.6
methyl	CCCCCCNC(C)=O	CCCC[CH]CNC(C)=O + [H]	414.7
carbamoyl	CC(=O)NCCCCCC(N)=O	CC(=O)NC[CH]CCCC(N)=O + [H]	415.6
cyano	CC(=O)NCCCCCC#N	CC(=O)NC[CH]CCCC#N + [H]	416.5
methoxycarbonyl	COC(=O)CCCCCNC(C)=O	COC(=O)CCC[CH]CNC(C)=O + [H]	416.5
ethyl	CCCCCCCNC(C)=O	CCCCC[CH]CNC(C)=O + [H]	417.2

substituent	molecule	product	bond dissociation enthalpy (kJ/mol)
cyclopropyl	CC(=O)CNC(=O)c1cccc(C2CC2)c1	CC(=O)CNC(=O)c1[c]ccc(C2CC2)c1 + [H]	463.0
aminomethyl	CC(=O)CNC(=O)c1cccc(CN)c1	CC(=O)CNC(=O)c1[c]ccc(CN)c1 + [H]	465.7
formyl	CC(=O)CNC(=O)c1cccc(C=O)c1	CC(=O)CNC(=O)c1[c]ccc(C=O)c1 + [H]	466.2
isopropyl	CC(=O)CNC(=O)c1cccc(C(C)C)c1	CC(=O)CNC(=O)c1[c]ccc(C(C)C)c1 + [H]	466.2
hydroxymethyl	CC(=O)CNC(=O)c1cccc(CO)c1	CC(=O)CNC(=O)c1[c]ccc(CO)c1 + [H]	466.3
methyl	CC(=O)CNC(=O)c1cccc(C)c1	CC(=O)CNC(=O)c1[c]ccc(C)c1 + [H]	466.4
carbamoyl	CC(=O)CNC(=O)c1cccc(C(N)=O)c1	CC(=O)CNC(=O)c1[c]ccc(C(N)=O)c1 + [H]	466.5
vinyl	C=Cc1cccc(C(=O)NCC(C)=O)c1	C=Cc1cc[c]c(C(=O)NCC(C)=O)c1 + [H]	466.6
methylthio	CSc1cccc(C(=O)NCC(C)=O)c1	CSc1cc[c]c(C(=O)NCC(C)=O)c1 + [H]	468.3
methylsulfonyl	CC(=O)CNC(=O)c1cccc(S(C)(=O)=O)c1	CC(=O)CNC(=O)c1[c]ccc(S(C)(=O)=O)c1 + [H]	468.6
methoxy	COc1cccc(C(=O)NCC(C)=O)c1	COc1cc[c]c(C(=O)NCC(C)=O)c1 + [H]	469.5
hydroxy	CC(=O)CNC(=O)c1cccc(O)c1	CC(=O)CNC(=O)c1[c]ccc(O)c1 + [H]	469.9

**Esterification with methanol with CO**

substituent	molecule	product	reaction enthalpy (kJ/mol)
phenoxy	CC(=O)CNC(Oc1ccccc1)C(=O)O	COC(=O)C(NCC(C)=O)Oc1ccccc1 + O	-27.7
acetoxy	CC(=O)CNC(OC(C)=O)C(=O)O	COC(=O)C(NCC(C)=O)OC(C)=O + O	-23.7
H	CC(=O)CNCC(=O)O	COC(=O)CNCC(C)=O + O	-21.3
tert-butyl	CC(=O)CNC(C(=O)O)C(C)(C)C	COC(=O)C(NCC(C)=O)C(C)(C)C + O	-19.8
vinyl	C=CC(NCC(C)=O)C(=O)O	C=CC(NCC(C)=O)C(=O)OC + O	-19.2
2-hydroxyethyl	CC(=O)CNC(CCO)C(=O)O	COC(=O)C(CCO)NCC(C)=O + O	-17.4
methylsulfonyl	CC(=O)CNC(C(=O)O)S(C)(=O)=O	COC(=O)C(NCC(C)=O)S(C)(=O)=O + O	-15.5